## Computed deprotonation enthalpies of N#Cc1cc(CO)no1 (isolated molecules, 298.15 K, machine-learned potential, ±0.5 kcal/mol)

ion formed: atom | deprotonation enthalpy (kcal/mol)
N#Cc1cc(C[O-])no1: O | 355.3